# Effects of one substituent, computed (isolated molecules, 298.15 K, ±0.5 kcal/mol)

## Bond dissociation enthalpy

substituent: molecule, product, bond dissociation enthalpy (kcal/mol)
methylsulfonyl: CS(=O)(=O)COCOCC(F)F, [CH2]OCS(C)(=O)=O + [O]CC(F)F, 89.5
H: COCOCC(F)F, [CH2]OC + [O]CC(F)F, 89.6
vinyl: C=CCOCOCC(F)F, [CH2]OCC=C + [O]CC(F)F, 89.8
mercapto: FC(F)COCOCS, [O]CC(F)F + [CH2]OCS, 90.2
4-aminophenyl: Nc1ccc(COCOCC(F)F)cc1, [CH2]OCc1ccc(N)cc1 + [O]CC(F)F, 91.2

trimethylsilyl: C[Si](C)(C)COC(=O)Cc1ccncc1, C[Si](C)(C)[CH]OC(=O)Cc1ccncc1 + [H], 95.0
hydroxy: O=C(Cc1ccncc1)OCO, O=C(Cc1ccncc1)O[CH]O + [H], 98.4
chloro: O=C(Cc1ccncc1)OCCl, O=C(Cc1ccncc1)O[CH]Cl + [H], 98.7
bromo: O=C(Cc1ccncc1)OCBr, O=C(Cc1ccncc1)O[CH]Br + [H], 99.7
H: COC(=O)Cc1ccncc1, [CH2]OC(=O)Cc1ccncc1 + [H], 99.7

## Proton affinity

substituent: molecule, product, proton affinity (kcal/mol)
hydroxy: C=Cc1ccnc(O)n1, C=Cc1cc[nH+]c(O)n1, 220.2
acetoxy: C=Cc1ccnc(OC(C)=O)n1, C=Cc1cc[nH+]c(OC(C)=O)n1, 223.2
amino: C=Cc1ccnc(N)n1, C=Cc1cc[nH+]c(N)n1, 223.7
hydroxymethyl: C=Cc1ccnc(CO)n1, C=Cc1cc[nH+]c(CO)n1, 225.1
4-methoxyphenyl: C=Cc1ccnc(-c2ccc(OC)cc2)n1, C=Cc1cc[nH+]c(-c2ccc(OC)cc2)n1, 228.3